# Reaction enthalpies from bond strengths, computed (gas phase, 298.15 K, bond dissociation enthalpies in kJ/mol, from a machine-learned potential, ±2 kJ/mol)

CSN1CCC(OC(C)=O)CC1=O + hydrogen sulfide, S → CSN1CCC(S)CC1=O + acetic acid, CC(=O)O; broken C-O in CSN1CCC(OC(C)=O)CC1=O 377.9, S-H in hydrogen sulfide, S 380.5; formed C-S in CSN1CCC(S)CC1=O 309.4, O-H in acetic acid, CC(=O)O 457.3; ΔH 758.4 - 766.7 = -8.3 kJ/mol

FC(F)(F)c1ccc2nc(Br)[nH]c2c1 + hydrogen, [H][H] → fluoroform, FC(F)F + Brc1nc2ccccc2[nH]1; broken C-C in FC(F)(F)c1ccc2nc(Br)[nH]c2c1 464.5, H-H in hydrogen, [H][H] 435.4; formed C-H in fluoroform, FC(F)F 446.1, C-H in Brc1nc2ccccc2[nH]1 473.7; ΔH 899.9 - 919.8 = -19.9 kJ/mol

CC(=O)c1ccc2ccc(N(C)C)cc2n1 + ammonia, N → CC(=O)c1ccc2ccc(N)cc2n1 + dimethylamine, CNC; broken C-N in CC(=O)c1ccc2ccc(N(C)C)cc2n1 401.6, N-H in ammonia, N 448.6; formed C-N in CC(=O)c1ccc2ccc(N)cc2n1 440.6, N-H in dimethylamine, CNC 392.6; ΔH 850.2 - 833.2 = 17.0 kJ/mol